**Computed isomers (isolated molecules, 298.15 K)**

C8H15N (±0.018 eV)

isomer,enthalpy above the lowest of these (eV)
C#CC[C@@H](C)CN(C)C,2.234
CC(C)CCCCC#N,0.091
CC#CCCCN(C)C,2.154
C=CC/C=N/CC(C)C,1.137
CCC/N=C/CC1CC1,1.483
C=CC/N=C/CC(C)C,1.165
NCC/C=C/CC1CC1,1.615
C#CCCCCCCN,1.898
CCC/C=N/CC1CC1,1.475
C#CCCCCN(C)C,2.323
CCCCCCCC#N,0.160
CC(C)(C)CCCC#N,0.000

C6H14BN3O5 (±0.011 eV)

isomer,enthalpy above the lowest of these (eV)
NN[C@@]1(B(O)O)[C@H](CO)CN[C@H]1C(=O)O,0.000
NN[C@@]1(B(O)O)[C@@H](CO)CN[C@H]1C(=O)O,0.007
NN[C@@]1(B(O)O)[C@@H](CO)CN[C@@H]1C(=O)O,0.100
NN[C@@]1(B(O)O)[C@H](CO)CN[C@@H]1C(=O)O,0.046

C5H7F3O3S (±0.02 eV)

isomer,enthalpy above the lowest of these (eV)
C[S@@](=O)[C@H](CC(F)(F)F)C(=O)O,0.000
COCOC(=S)COC(F)(F)F,1.118
C=CS(=O)(=O)CCOC(F)(F)F,1.131
CS(=O)(=O)C[C@@H](C=O)C(F)(F)F,0.560
OCCOC(=S)COC(F)(F)F,0.820
COCSC(=O)COC(F)(F)F,0.725
C[S@@](=O)C[C@@H](C=O)OC(F)(F)F,1.217
COCC(=O)SCOC(F)(F)F,0.779

C10H10N2OS (±0.01 eV)

isomer,enthalpy above the lowest of these (eV)
C[S@@](=O)[C@@H]1N[C@@H]1c1ccc(C#N)cc1,0.201
C[S@@](=O)[C@H]1N[C@H]1c1ccc(C#N)cc1,0.195
C[S@@](=O)[C@@H]1N[C@H]1c1ccc(C#N)cc1,0.000
C[S@@](=O)[C@H]1N[C@@H]1c1ccc(C#N)cc1,0.037

C12H14O2 (±0.01 eV)

isomer,enthalpy above the lowest of these (eV)
CC(=O)O[C@@H]1C[C@H]1c1ccc(C)cc1,0.000
CC(=O)O[C@@H]1C[C@@H]1c1ccc(C)cc1,0.003

C12H18 (±0.01 eV)

isomer,enthalpy above the lowest of these (eV)
C#CC[C@@H]1C[C@H]1/C=C/C(C)(C)C,0.000
C#CC[C@@H]1C[C@@H]1/C=C/C(C)(C)C,0.031
C#CC[C@@H]1C[C@H]1/C=C\C(C)(C)C,0.125
C#CC[C@@H]1C[C@@H]1/C=C\C(C)(C)C,0.192

C7H11BrO2 (±0.02 eV)

isomer,enthalpy above the lowest of these (eV)
CC#CC(CBr)(OC)OC,2.113
C=CO[C@@H](/C=C\Br)CCO,1.319
C=CC[C@@H](O)CC(=O)CBr,0.333
CC(C)C(=O)/C=C\[C@@H](O)Br,0.091
C=C(C)[C@@H](O)CC(=O)CBr,0.261
C=C(C)CC(=O)C[C@@H](O)Br,0.000
C#CCCC(Br)(OC)OC,1.917
O=C(CC1CCC1)[C@@H](O)Br,0.406

C11H10ClN (±0.01 eV)

isomer,enthalpy above the lowest of these (eV)
N#CC[C@@H]1C[C@H]1c1ccc(Cl)cc1,0.008
N#CC[C@@H]1C[C@@H]1c1ccc(Cl)cc1,0.000